**Electron affinities of radicals, computed (gas phase, 298.15 K, ±0.02 eV)**

radical	anion	electron affinity (eV)
[NH]CN1CCOC(C2CC2)C1	[NH-]CN1CCOC(C2CC2)C1	1.206
[NH]CN1CCOC(CO)C1	[NH-]CN1CCOC(CO)C1	1.311
NCN1CCOC(C[O])C1	NCN1CCOC(C[O-])C1	2.117
[NH]CN1CCOC(N)C1	[NH-]CN1CCOC(N)C1	1.199
[NH]C1CN(CN)CCO1	[NH-]C1CN(CN)CCO1	1.414
[NH]CN1CCOC(O)C1	[NH-]CN1CCOC(O)C1	1.446
NCN1CCOC([O])C1	NCN1CCOC([O-])C1	2.400